**Mushroom cut from lithium fluoride, Li23F23, heated, 1.5 ps at each temperature, computed**

temperature (K)  bonds left from before heating  pieces  outcome
300              96%                             1       holds its shape
700              84%                             1       rearranges
1100             54%                             1       loses its order
1600             36%                             1       loses its order
2200             20%                             1       loses its order